Tautomers, calculated (gas phase, 298.15 K, ±0.013 to 0.03 eV)

tautomer A: tautomer B, ΔH (A to B) (eV), ΔG (A to B) (eV), B at equilibrium (%)
O=NC(Cc1ccccc1)Cc1ccco1: ON=C(Cc1ccccc1)Cc1ccco1, -0.775, -0.777, >99
O=NC(Cl)CS: ON=C(Cl)CS, -0.751, -0.752, >99
O=NC(F)CCl: ON=C(F)CCl, -0.764, -0.757, >99
ONC(O)=CC1CO1: ON=C(O)CC1CO1, -0.682, -0.709, >99
O=C(CC1CO1)NO: ON=C(O)CC1CO1, 0.142, 0.113, 1
O=NC(O)CC1CO1: ON=C(O)CC1CO1, -0.972, -0.974, >99
O=C(CCF)NO: ON=C(O)CCF, 0.094, 0.089, 3
O=NC(O)CCF: ON=C(O)CCF, -0.968, -0.972, >99
ONC(O)=CCF: ON=C(O)CCF, -0.838, -0.848, >99
O=C(CF)NO: ON=C(O)CF, 0.147, 0.147, <1
ONC(O)=CF: ON=C(O)CF, -0.944, -0.946, >99
O=NC(O)CF: ON=C(O)CF, -0.964, -0.966, >99